# Bond strengths, calculated (gas phase, 298.15 K, some bonds left out, ±0.5 kcal/mol)

## CC(=O)CC1CC1=O

| bond | radicals formed | bond dissociation enthalpy (kcal/mol) |
| --- | --- | --- |
| C-C | acetyl radical, C[C]=O + [CH2]C1CC1=O | 80.1 |
| C-C | methyl radical, [CH3] + O=[C]CC1CC1=O | 84.9 |
| C-H | CC(=O)[CH]C1CC1=O + hydrogen atom, [H] | 88.7 |
| C-H | [CH2]C(=O)CC1CC1=O + hydrogen atom, [H] | 96.4 |
| C-H | CC(=O)C[C]1CC1=O + hydrogen atom, [H] | 97.1 |

## CC(=O)NC1CC1=O

| bond | radicals formed | bond dissociation enthalpy (kcal/mol) |
| --- | --- | --- |
| C-H | CC(=O)N[C]1CC1=O + hydrogen atom, [H] | 88.2 |
| C-N | acetyl radical, C[C]=O + [NH]C1CC1=O | 88.8 |
| C-C | methyl radical, [CH3] + O=[C]NC1CC1=O | 88.8 |
| C-H | [CH2]C(=O)NC1CC1=O + hydrogen atom, [H] | 98.4 |

## CC(C)C1CC1=O

| bond | radicals formed | bond dissociation enthalpy (kcal/mol) |
| --- | --- | --- |
| C-C | methyl radical, [CH3] + C[CH]C1CC1=O | 86.4 |
| C-H | C[C](C)C1CC1=O + hydrogen atom, [H] | 95.1 |
| C-H | CC(C)[C]1CC1=O + hydrogen atom, [H] | 96.9 |
| C-H | [CH2]C(C)C1CC1=O + hydrogen atom, [H] | 102.0 |

## COC(=O)C1CC1=O

| bond | radicals formed | bond dissociation enthalpy (kcal/mol) |
| --- | --- | --- |
| C-O | methyl radical, [CH3] + [O]C(=O)C1CC1=O | 89.3 |
| C-H | [CH2]OC(=O)C1CC1=O + hydrogen atom, [H] | 99.7 |
| C-O | methoxy radical, C[O] + O=[C]C1CC1=O | 100.3 |